# Geometry (calculated, isolated molecules, Å, at the energy minimum)

## C#C/C(C)=C/OC(F)(F)F, C6H5F3O

Rotational constants (GHz): 2.914, 0.654, 0.590

15
C#C/C(C)=C/OC(F)(F)F C6H5F3O
C -0.008 3.045 1.303
C -0.150 1.900 0.946
C -0.365 0.540 0.568
C -1.455 -0.226 1.257
C 0.421 0.022 -0.380
O 0.245 -1.293 -0.773
C 1.080 -1.726 -1.739
F 2.358 -1.652 -1.369
F 0.957 -1.020 -2.863
F 0.784 -2.984 -1.994
H 0.126 4.053 1.607
H -2.413 0.268 1.102
H -1.516 -1.242 0.879
H -1.270 -0.256 2.330
H 1.206 0.572 -0.875

## C#C/C(C)=C/SC, C6H8S

Rotational constants (GHz): 4.892, 1.100, 0.915

15
C#C/C(C)=C/SC C6H8S
C 3.211 0.674 0.594
C 2.036 0.671 0.314
C 0.649 0.724 -0.023
C 0.055 2.078 -0.281
C -0.044 -0.427 -0.116
S -1.717 -0.526 -0.598
C -2.084 -2.192 -0.020
H 4.244 0.662 0.840
H 0.414 2.478 -1.230
H -1.031 2.027 -0.316
H 0.350 2.775 0.502
H 0.449 -1.372 0.076
H -1.424 -2.915 -0.493
H -3.110 -2.404 -0.310
H -1.998 -2.253 1.061

## C#C/C(C)=C\c1ccc(OC)cc1, C12H12O

Rotational constants (GHz): 2.239, 0.367, 0.316

25
C#C/C(C)=C\c1ccc(OC)cc1 C12H12O
C 3.972 0.202 0.835
C 3.137 0.865 0.264
C 2.256 1.739 -0.443
C 2.921 2.968 -1.005
C 0.937 1.520 -0.625
C 0.072 0.424 -0.197
C 0.473 -0.660 0.603
C -0.421 -1.653 0.952
C -1.747 -1.604 0.516
O -2.540 -2.633 0.912
C -3.890 -2.596 0.494
C -2.171 -0.539 -0.271
C -1.260 0.456 -0.613
H 4.680 -0.403 1.344
H 2.199 3.588 -1.532
H 3.718 2.690 -1.694
H 3.373 3.557 -0.207
H 0.420 2.284 -1.197
H 1.490 -0.724 0.954
H -0.112 -2.487 1.566
H -4.395 -1.706 0.874
H -4.356 -3.483 0.910
H -3.968 -2.619 -0.594
H -3.189 -0.468 -0.620
H -1.598 1.281 -1.228

## C#C/C(C)=C/c1ccc([N+](=O)[O-])cc1, C11H9NO2

Rotational constants (GHz): 2.553, 0.279, 0.257

23
C#C/C(C)=C/c1ccc([N+](=O)[O-])cc1 C11H9NO2
C 0.035 0.831 -4.856
C -0.080 0.488 -3.703
C -0.258 0.040 -2.356
C -1.139 -1.167 -2.187
C 0.385 0.698 -1.369
C 0.323 0.422 0.070
C 1.483 0.597 0.837
C 1.486 0.354 2.201
C 0.303 -0.049 2.802
N 0.294 -0.308 4.246
O -0.761 -0.660 4.752
O 1.343 -0.157 4.855
C -0.873 -0.202 2.086
C -0.857 0.038 0.720
H 0.148 1.144 -5.864
H -0.976 -1.653 -1.229
H -2.191 -0.891 -2.265
H -0.932 -1.879 -2.983
H 1.049 1.502 -1.663
H 2.394 0.917 0.350
H 2.376 0.471 2.798
H -1.776 -0.493 2.599
H -1.776 -0.045 0.159

## C#C/C(C)=C\c1ccc([N+](=O)[O-])cc1, C11H9NO2

Rotational constants (GHz): 1.892, 0.319, 0.276

23
C#C/C(C)=C\c1ccc([N+](=O)[O-])cc1 C11H9NO2
C -1.532 3.035 -1.047
C -1.410 1.884 -1.397
C -1.328 0.563 -1.933
C -2.040 0.376 -3.246
C -0.663 -0.458 -1.353
C 0.085 -0.502 -0.096
C 0.971 -1.573 0.087
C 1.720 -1.703 1.245
C 1.563 -0.749 2.238
N 2.341 -0.879 3.475
O 2.171 -0.035 4.343
O 3.112 -1.824 3.563
C 0.686 0.316 2.104
C -0.050 0.436 0.936
H -1.625 4.038 -0.713
H -1.660 1.078 -3.988
H -1.908 -0.638 -3.616
H -3.105 0.573 -3.128
H -0.656 -1.390 -1.907
H 1.074 -2.311 -0.696
H 2.408 -2.520 1.390
H 0.586 1.027 2.909
H -0.741 1.257 0.832